Heats of reaction, calculated (isolated molecules, 298.15 K, ±0.02 eV):

reaction: type | ΔH (eV) | ΔG (eV) | log10 K
NCCOCF + methane, C ⇌ CCOCF + methylamine, CN: exchange of groups with methane | 0.219 | 0.126 | -2.1
NCCOCF + chlorine, ClCl ⇌ NC(Cl)COCF + hydrogen chloride, Cl: chlorination of a saturated carbon | -1.448 | -1.420 | 24.0
NCCOCO + chlorine, ClCl ⇌ NC(Cl)COCO + hydrogen chloride, Cl: chlorination of a saturated carbon | -1.473 | -1.452 | 24.5
NCCOCO ⇌ NCCOC=O + hydrogen, [H][H]: loss of hydrogen from the alcohol | 0.207 | -0.205 | 3.5
NCCOC[N+](=O)[O-] + methane, C ⇌ CCOC[N+](=O)[O-] + methylamine, CN: exchange of groups with methane | 0.214 | 0.116 | -2.0
NCCOC[N+](=O)[O-] + chlorine, ClCl ⇌ NC(Cl)COC[N+](=O)[O-] + hydrogen chloride, Cl: chlorination of a saturated carbon | -1.488 | -1.451 | 24.5